Interaction energies, calculated (gas phase, molecules kept rigid in the shapes that they have in contact, zero with the same shapes far apart, ±0.1 kcal/mol)

**N#C/C=N/N and CC(C)=O (acetone), H···O**

distance (Å),interaction energy (kcal/mol)
1.66,-4.3
1.86,-7.4
2.06,-8.1
2.26,-7.7
2.46,-6.9
2.76,-5.7
3.06,-4.5
3.56,-3.1
4.06,-2.2
5.06,-1.2
6.06,-0.7
8.06,-0.3

**C=CC(=O)CO and FC(F)F (fluoroform), O···C**

distance (Å),interaction energy (kcal/mol)
2.63,-1.7
2.83,-4.1
3.03,-4.6
3.23,-4.3
3.43,-3.8
3.73,-2.9
4.03,-2.2
4.53,-1.4
5.03,-1.0
6.03,-0.5
7.03,-0.3
9.03,-0.1

**CC/C(C)=N/C and c1cc[nH]c1 (pyrrole), N···H**

distance (Å),interaction energy (kcal/mol)
1.55,-4.1
1.75,-8.3
1.95,-9.2
2.15,-8.7
2.35,-7.6
2.65,-5.9
2.95,-4.5
3.45,-2.8
3.95,-1.8
4.95,-0.8
5.95,-0.4
7.95,-0.2

**CC#CCOC and CCl (chloromethane), C···Cl**

distance (Å),interaction energy (kcal/mol)
3.30,-3.0
3.50,-4.2
3.70,-4.5
3.90,-4.4
4.10,-4.0
4.40,-3.2
4.70,-2.6
5.20,-1.7
5.70,-1.1
6.70,-0.5
7.70,-0.3
9.70,-0.1